Conformers of CC[C@H]1C[C@H]1C(F)F, computed (isolated molecules, atoms numbered as in the SMILES, hydrogens last, from a machine-learned potential, ±0.1 kcal/mol)

| conformer | shape | energy above the lowest (kcal/mol) |
| --- | --- | --- |
| 1 | C1-C2-C3-C4 -155°; C4-C5-C6-F7 156° | 0.00 |
| 2 | C1-C2-C3-C4 88°; C4-C5-C6-F7 152° | 0.14 |
| 3 | C1-C2-C3-C4 -157°; C4-C5-C6-F7 27° | 0.92 |
| 4 | C1-C2-C3-C4 87°; C4-C5-C6-F7 21° | 0.98 |
| 5 | C1-C2-C3-C4 85°; C4-C5-C6-F7 -97° | 1.10 |